Reaction enthalpies from bond strengths, computed (isolated molecules, 298.15 K, bond dissociation enthalpies in kJ/mol, machine-learned potential, ±2 kJ/mol)

CC(=O)CNCC1CC1 + OO -> CC(=O)CNO + OCC1CC1; broken N-C in CC(=O)CNCC1CC1 337.6, O-O in OO 209.5; formed N-O in CC(=O)CNO 261.2, C-O in OCC1CC1 384.6; ΔH 547.1 - 645.8 = -98.7 kJ/mol

CC#CCOC(=S)CC(N)=O + O -> NC(=O)CC(=S)OCO + C#CC; broken C-C in CC#CCOC(=S)CC(N)=O 506.4, O-H in O 496.4; formed C-O in NC(=O)CC(=S)OCO 419.8, C-H in C#CC 558.1; ΔH 1002.8 - 977.9 = 24.9 kJ/mol

CP(C)C(Br)Cc1ccncc1 + S -> SC(Br)Cc1ccncc1 + CPC; broken C-P in CP(C)C(Br)Cc1ccncc1 304.2, S-H in S 380.5; formed C-S in SC(Br)Cc1ccncc1 301.5, P-H in CPC 335.3; ΔH 684.7 - 636.8 = 47.9 kJ/mol

C=COCC + C -> CCOC + C=C; broken O-C in C=COCC 423.7, C-H in C 438.0; formed O-C in CCOC 350.4, C-H in C=C 462.1; ΔH 861.7 - 812.5 = 49.2 kJ/mol